Bond strengths of CC(C)CC(C)CF (computed, gas phase, 298.15 K, machine-learned potential, ±0.5 kcal/mol):

| bond | radicals formed | bond dissociation enthalpy (kcal/mol) |
| --- | --- | --- |
| C-C | isopropyl radical, C[CH]C + [CH2]C(C)CF | 87.3 |
| C-C | methyl radical, [CH3] + C[CH]CC(C)CF | 88.1 |
| C-C | [CH2]C(C)C + C[CH]CF | 88.2 |
| C-C | CC(C)C[CH]CF + methyl radical, [CH3] | 88.8 |
| C-C | C[CH]CC(C)C + [CH2]F | 90.2 |
| C-H | C[C](CF)CC(C)C + hydrogen atom, [H] | 96.7 |
| C-H | C[C](C)CC(C)CF + hydrogen atom, [H] | 96.8 |
| C-H | CC(C)[CH]C(C)CF + hydrogen atom, [H] | 99.1 |
| C-H | CC(C)CC(C)[CH]F + hydrogen atom, [H] | 99.9 |
| C-H | [CH2]C(CF)CC(C)C + hydrogen atom, [H] | 101.7 |
| C-H | [CH2]C(C)CC(C)CF + hydrogen atom, [H] | 101.8 |
| C-F | [CH2]C(C)CC(C)C + fluorine atom, [F] | 113.6 |